Tautomers, computed (isolated molecules, 298.15 K, machine-learned potential, ±2 kJ/mol)

| tautomer A | tautomer B | ΔH (A to B) (kJ/mol) | ΔG (A to B) (kJ/mol) | B at equilibrium (%) |
| --- | --- | --- | --- | --- |
| Fc1nnn(C#CNCc2ccc3nnnc-3[nH]2)n1 | Fc1nnn(C#CNCc2ccc3[nH]nnc3n2)n1 | -58 | -59 | >99 |
| Fc1nnn(C#CNCc2ccc3n[nH]nc3n2)n1 | Fc1nnn(C#CNCc2ccc3[nH]nnc3n2)n1 | 1 | 1 | 41 |
| Fc1nnn(C#CNCc2ccc3nn[nH]c3n2)n1 | Fc1nnn(C#CNCc2ccc3[nH]nnc3n2)n1 | 9 | 9 | 2 |
| CC(C)C=C(O)OCC(C)C | CC(C)COC(=O)CC(C)C | -108 | -106 | >99 |
| C=C(O)OCC(O)=CCCO | CC(=O)OCC(=O)CCCO | -153 | -152 | >99 |
| CC(=O)OCC(O)=CCCO | CC(=O)OCC(=O)CCCO | -32 | -35 | >99 |
| C=C(O)OC=C(O)CCCO | CC(=O)OCC(=O)CCCO | -145 | -148 | >99 |
| CC(=O)OC=C(O)CCCO | CC(=O)OCC(=O)CCCO | -38 | -42 | >99 |